**Electron affinities of radicals, calculated (isolated molecules, 298.15 K, ±2 kJ/mol)**

radical                        anion                           electron affinity (kJ/mol)
[NH]c1ccc2cccc(C3CC3)c2c1      [NH-]c1ccc2cccc(C3CC3)c2c1      181.8
[NH]c1ccc2cccc(-c3ccccc3)c2c1  [NH-]c1ccc2cccc(-c3ccccc3)c2c1  188.3
[NH]c1ccc2cccc(Br)c2c1         [NH-]c1ccc2cccc(Br)c2c1         204.5